**Tautomers (computed, gas phase, 298.15 K, from a machine-learned potential, ±2 kJ/mol)**

tautomer A	tautomer B	ΔH (A to B) (kJ/mol)	ΔG (A to B) (kJ/mol)	B at equilibrium (%)
COC(=O)C1CCN(S)C1	COC(O)=C1CCN(S)C1	114.3	111.7	<1
CC(=O)NCNC(=O)CC(C)(C)C	CC(O)=NCNC(O)=CC(C)(C)C	178.9	182.0	<1
CC(=O)NCNC(=O)CC(C)(C)C	CC(=O)NCNC(O)=CC(C)(C)C	127.3	127.5	<1
CC(=O)NCNC(=O)CC(C)(C)C	CC(O)=NCNC(=O)CC(C)(C)C	49.4	54.3	<1
CC(=O)NCNC(=O)CC(C)(C)C	C=C(O)NCNC(O)=CC(C)(C)C	234.6	241.0	<1
CC(=O)C1=CCCC1Br	CC(O)=C1C=CCC1Br	31.7	33.2	<1
CC(=O)C1=CCCC1Br	C=C(O)C1C=CCC1Br	66.4	68.5	<1
CC(=O)C1=CCCC1Br	CC(=O)C1C=CCC1Br	17.3	16.9	<1
CC(=O)C1=CCCC1Br	C=C(O)C1=CCCC1Br	43.1	46.0	<1
C=CC=NCC(=O)O	CC=CN=CC(=O)O	-9.9	-10.1	98
C=CC=NCC(=O)O	C=CC=NC=C(O)O	59.9	60.8	<1
COC(=O)CNC(=O)NCC1CC1	COC(=O)CN=C(O)NCC1CC1	60.1	64.0	<1
COC(=O)CNC(=O)NCC1CC1	COC(O)=CNC(=O)NCC1CC1	95.2	97.2	<1
COC(=O)CNC(=O)NCC1CC1	COC(=O)CNC(O)=NCC1CC1	71.5	74.4	<1
COC(=O)CNC(=O)NCC1CC1	COC(O)=CN=C(O)NCC1CC1	158.0	160.0	<1
O=C1CC([N+](=O)[O-])CCN1C(F)(F)F	O=[N+]([O-])C1C=C(O)N(C(F)(F)F)CC1	71.1	70.2	<1
O=C1CC([N+](=O)[O-])CCN1C(F)(F)F	[O-][N+](O)=C1C=C(O)N(C(F)(F)F)CC1	95.5	93.8	<1
O=C1CC([N+](=O)[O-])CCN1C(F)(F)F	O=C1CC(=[N+]([O-])O)CCN1C(F)(F)F	45.2	43.0	<1
CC(C)COCC=O	CC(C)COC=CO	19.5	23.5	<1